# Computed conformers (gas phase, atoms numbered as in the SMILES, hydrogens last, ±0.004 eV)

## CC(C)(C)c1ccc2cccc([N+](=O)[O-])c2c1

{"conformer": "1", "shape": "C1-C2-C5-C6 59°; C11-C12-N13-O14 -142°", "relative_energy_ev": 0.000}
{"conformer": "2", "shape": "C1-C2-C5-C6 1°; C11-C12-N13-O14 143°", "relative_energy_ev": 0.033}

## CC(C)(C)c1ccc2ccccc2c1

{"conformer": "1", "shape": "C1-C2-C5-C6 -180°", "relative_energy_ev": 0.000}
{"conformer": "2", "shape": "C1-C2-C5-C6 -1°", "relative_energy_ev": 0.040}

## CC(C)(C)c1cccc2ccc(C(=O)O)cc12

{"conformer": "1", "shape": "C1-C2-C5-C6 118°; C11-C12-C13-O14 1°; C12-C13-O15-H32 -180°", "relative_energy_ev": 0.000}
{"conformer": "2", "shape": "C1-C2-C5-C6 118°; C11-C12-C13-O14 -180°; C12-C13-O15-H32 -180°", "relative_energy_ev": 0.000}

## CC(C)(C)c1cccc2ccc(C(F)(F)F)cc12

{"conformer": "1", "shape": "C1-C2-C5-C6 -117°; C11-C12-C13-F14 -60°", "relative_energy_ev": 0.000}
{"conformer": "2", "shape": "C1-C2-C5-C6 -118°; C11-C12-C13-F14 -171°", "relative_energy_ev": 0.001}
{"conformer": "3", "shape": "C1-C2-C5-C6 -180°; C11-C12-C13-F14 -68°", "relative_energy_ev": 0.197}

## CC(C)(C)c1cccc2ccc(Cl)cc12

{"conformer": "1", "shape": "C1-C2-C5-C6 0°", "relative_energy_ev": 0.000}
{"conformer": "2", "shape": "C1-C2-C5-C6 180°", "relative_energy_ev": 0.199}

## CC(C)(C)c1cccc2ccc(F)cc12

{"conformer": "1", "shape": "C1-C2-C5-C6 0°", "relative_energy_ev": 0.000}
{"conformer": "2", "shape": "C1-C2-C5-C6 180°", "relative_energy_ev": 0.196}